**Calculated acidities of OCCCCS (isolated molecules, 298.15 K, machine-learned potential, ±1.8 kJ/mol)**

{"ion_formed": "OCCCC[S-]", "atom": "S", "deprotonation_enthalpy_kj_per_mol": 1466.4}
{"ion_formed": "[O-]CCCCS", "atom": "O", "deprotonation_enthalpy_kj_per_mol": 1547.6}